Conformers, calculated (isolated molecules, atoms numbered as in the SMILES, hydrogens last, machine-learned potential, ±0.4 kJ/mol)

CN[C@@H]1CC[C@@H]2CSC[C@@H]2C[C@H]1/C=C\c1cnnnc1SC

| conformer | shape | relative energy (kJ/mol) |
| --- | --- | --- |
| 1 | C1-N2-C3-C4 -79°; C11-C12-C13-C14 -119°; C13-C14-C15-C16 60°; N19-C20-S21-C22 1° | 0.0 |
| 2 | C1-N2-C3-C4 -79°; C11-C12-C13-C14 -114°; C13-C14-C15-C16 58°; N19-C20-S21-C22 1° | 2.8 |
| 3 | C1-N2-C3-C4 -65°; C11-C12-C13-C14 -118°; C13-C14-C15-C16 -52°; N19-C20-S21-C22 -3° | 3.4 |
| 4 | C1-N2-C3-C4 49°; C11-C12-C13-C14 -144°; C13-C14-C15-C16 59°; N19-C20-S21-C22 6° | 5.6 |
| 5 | C1-N2-C3-C4 -174°; C11-C12-C13-C14 -157°; C13-C14-C15-C16 67°; N19-C20-S21-C22 1° | 12.0 |

CN[C@@H]1CC[C@@H]2CSC[C@H]2C[C@@H]1/C=C/c1cnnnc1SC

| conformer | shape | relative energy (kJ/mol) |
| --- | --- | --- |
| 1 | C1-N2-C3-C4 -67°; C11-C12-C13-C14 -11°; C13-C14-C15-C16 29°; N19-C20-S21-C22 3° | 0.0 |
| 2 | C1-N2-C3-C4 -160°; C11-C12-C13-C14 -2°; C13-C14-C15-C16 -38°; N19-C20-S21-C22 -3° | 2.2 |
| 3 | C1-N2-C3-C4 -62°; C11-C12-C13-C14 -110°; C13-C14-C15-C16 -35°; N19-C20-S21-C22 -2° | 3.0 |
| 4 | C1-N2-C3-C4 -166°; C11-C12-C13-C14 1°; C13-C14-C15-C16 -32°; N19-C20-S21-C22 -3° | 6.8 |
| 5 | C1-N2-C3-C4 -64°; C11-C12-C13-C14 126°; C13-C14-C15-C16 -31°; N19-C20-S21-C22 -3° | 7.8 |

CN[C@@H]1CC[C@@H]2CSC[C@H]2C[C@@H]1/C=C\c1cnnnc1SC

| conformer | shape | relative energy (kJ/mol) |
| --- | --- | --- |
| 1 | C1-N2-C3-C4 -167°; C11-C12-C13-C14 133°; C13-C14-C15-C16 112°; N19-C20-S21-C22 2° | 0.0 |
| 2 | C1-N2-C3-C4 -69°; C11-C12-C13-C14 -120°; C13-C14-C15-C16 -86°; N19-C20-S21-C22 0° | 10.6 |
| 3 | C1-N2-C3-C4 79°; C11-C12-C13-C14 65°; C13-C14-C15-C16 68°; N19-C20-S21-C22 3° | 11.0 |
| 4 | C1-N2-C3-C4 -170°; C11-C12-C13-C14 79°; C13-C14-C15-C16 73°; N19-C20-S21-C22 2° | 12.1 |
| 5 | C1-N2-C3-C4 -67°; C11-C12-C13-C14 138°; C13-C14-C15-C16 -71°; N19-C20-S21-C22 -4° | 12.4 |